## Computed geometry (isolated molecules, Å, at the energy minimum)

14
C4H7NO2
N 2.112 1.406 -0.690
H -2.850 -0.699 0.113
H -2.231 -1.466 1.569
O -0.334 -1.833 -0.133
H -2.238 0.311 1.432
H -0.321 1.418 0.462
C -0.736 -0.710 0.262
C 0.036 0.466 0.107
H 2.898 1.265 -1.298
C 1.274 0.364 -0.509
O 1.733 -0.781 -0.939
H 0.989 -1.454 -0.698
C -2.096 -0.624 0.896
H 1.763 2.337 -0.573

Structure: CC(=O)/C=C(/N)O

16
C4H7BO4
C 1.768 -0.680 -2.083
C -0.126 -0.070 1.160
H 2.710 -0.267 -1.722
H -0.481 -0.098 3.011
C 0.754 -0.418 0.191
O 0.223 -0.401 2.425
O -2.110 0.841 2.283
C 0.625 -0.178 -1.242
H 1.611 -0.403 -3.120
H 1.655 -0.929 0.509
H -2.956 1.290 2.231
O -0.323 0.382 -1.789
H 1.837 -1.765 -1.996
H -1.546 0.906 -0.845
B -1.529 0.678 1.053
O -2.113 1.111 -0.065

Structure: CC(=O)/C=C(/O)B(O)O

13
C5H5NO2
H 0.477 -0.973 -2.493
N 1.016 1.585 2.737
H -0.967 0.026 -2.537
C -0.237 -0.272 1.446
H 0.610 0.744 -2.951
C 0.496 0.804 2.058
H -0.920 -1.324 -0.210
C 0.099 0.034 -2.310
O -0.849 -1.106 2.319
O 0.975 1.368 -0.536
C -0.337 -0.477 0.125
C 0.312 0.405 -0.868
H -0.675 -0.816 3.219

Structure: CC(=O)/C=C(/O)C#N

13
C5H5NO2
H 0.969 2.403 -0.289
N 0.332 -2.829 2.714
H -0.183 2.524 -1.642
O -0.310 0.023 -1.782
H -0.310 -1.582 -1.310
O -0.213 -2.231 -0.566
C 0.015 -1.491 0.508
C 0.089 -0.137 0.521
H -0.753 2.482 0.046
H 0.278 0.374 1.450
C 0.189 -2.247 1.724
C -0.093 0.608 -0.718
C -0.012 2.103 -0.657

Structure: CC(=O)/C=C(\O)C#N

17
C6H8O3
O -0.833 0.391 1.579
C 0.039 2.553 1.107
O 0.012 -0.417 -2.620
O 0.163 -2.677 -1.548
H 1.089 2.715 0.861
C 0.083 -1.794 -0.710
C -0.064 -0.398 -1.280
H 0.521 -3.125 0.848
H -0.787 -1.965 1.219
H -0.152 1.650 -1.354
H 0.863 -1.413 1.246
H 0.109 -1.358 -2.855
H -0.543 3.267 0.525
C -0.187 0.805 -0.677
C 0.182 -2.099 0.746
C -0.367 1.145 0.746
H -0.127 2.719 2.166

Structure: CC(=O)/C=C(/O)C(C)=O

15
C5H5F3O2
F 1.829 1.562 0.648
H -2.938 -0.638 -0.351
C 1.847 0.261 0.879
C -0.179 -0.434 -0.509
F 3.150 -0.113 0.886
H 2.792 -1.375 -0.543
O -0.895 1.215 1.039
O 1.890 -1.414 -0.876
H -0.526 -1.079 -1.306
C 1.121 -0.539 -0.200
C -2.558 0.379 -0.448
H -3.211 1.070 0.074
C -1.167 0.465 0.126
H -2.537 0.618 -1.512
F 1.381 0.020 2.093

Structure: CC(=O)/C=C(/O)C(F)(F)F